# Bond dissociation enthalpy by substituent, computed (isolated molecules, 298.15 K, from a machine-learned potential, ±0.6 kcal/mol)

| substituent | molecule | product | bond dissociation enthalpy (kcal/mol) |
| --- | --- | --- | --- |
| hydroxy | O=[N+]([O-])c1c[nH]c2cc(O)ccc12 | O=[N+]([O-])C1=C[N]c2cc(O)ccc21 + [H] | 92.0 |
| vinyl | C=Cc1ccc2c([N+](=O)[O-])c[nH]c2c1 | C=Cc1ccc2c(c1)[N]C=C2[N+](=O)[O-] + [H] | 92.8 |
| acetyl | CC(=O)c1ccc2c([N+](=O)[O-])c[nH]c2c1 | CC(=O)c1ccc2c(c1)[N]C=C2[N+](=O)[O-] + [H] | 96.7 |
| carbamoyl | NC(=O)c1ccc2c([N+](=O)[O-])c[nH]c2c1 | NC(=O)c1ccc2c(c1)[N]C=C2[N+](=O)[O-] + [H] | 96.9 |
| cyano | N#Cc1ccc2c([N+](=O)[O-])c[nH]c2c1 | N#Cc1ccc2c(c1)[N]C=C2[N+](=O)[O-] + [H] | 97.1 |